Deprotonation enthalpies (calculated, isolated molecules, 298.15 K, ±0.02 eV)

**NCNCN**

ion formed: atom, deprotonation enthalpy (eV)
NC[N-]CN: N, 16.591
[NH-]CNCN: N, 16.740

**O=S(=O)(Nc1ccnnc1)c1ccc2ccccc2n1**

O=S(=O)([N-]c1ccnnc1)c1ccc2ccccc2n1: N, 13.908

**COCCCCCC(C)=O**

COCCCC[CH-]C(C)=O: C, 15.763
[CH2-]C(=O)CCCCCOC: C, 15.780

**Oc1cnc(O)nc1**

[O-]c1cnc(O)nc1: O, 14.690
[O-]c1ncc(O)cn1: O, 14.962